# Enthalpies of isomers, computed (isolated molecules, 298.15 K)

## C7H12BrN (±1.7 kJ/mol)

isomer,enthalpy above the lowest of these (kJ/mol)
C=CN1CCC(Br)CC1,0.0
C=CC1CCN(Br)CC1,82.7

## C5H11ClN2 (±0.8 kJ/mol)

isomer,enthalpy above the lowest of these (kJ/mol)
CN(/C=C/CN)CCl,0.0
CN(/C=C\CN)CCl,16.8

## C17H26N4OS (±4 kJ/mol)

isomer,enthalpy above the lowest of these (kJ/mol)
c1cc2c([nH]1)CCC[C@@H]2/N=N/[C@@H]1NCCCO[C@H]2CCCS[C@H]12,87.9
CC(=O)N[C@@H]1C[C@H]2NNC[C@@H]2SCC[C@@H]1CCc1cccnc1,0.0
CN(C)[C@@]12CC[C@@H]1SCCC[C@@H]2NCc1cncc(C(N)=O)c1,22.5